Proton affinities (computed, gas phase, 298.15 K, ±0.019 eV)

**ClCNCC1CC1**

| ion formed | atom | proton affinity (eV) |
| --- | --- | --- |
| ClC[NH2+]CC1CC1 | N | 9.262 |

**ClCNCCl**

| ion formed | atom | proton affinity (eV) |
| --- | --- | --- |
| ClC[NH2+]CCl | N | 8.696 |

**FCNCC(F)(F)F**

| ion formed | atom | proton affinity (eV) |
| --- | --- | --- |
| FC[NH2+]CC(F)(F)F | N | 8.518 |

**FCNCC1CC1**

| ion formed | atom | proton affinity (eV) |
| --- | --- | --- |
| FC[NH2+]CC1CC1 | N | 9.212 |

**FCNCF**

| ion formed | atom | proton affinity (eV) |
| --- | --- | --- |
| FC[NH2+]CF | N | 8.464 |

**FCNCc1ccccc1**

| ion formed | atom | proton affinity (eV) |
| --- | --- | --- |
| FC[NH2+]Cc1ccccc1 | N | 9.256 |

**N#CCNCBr**

| ion formed | atom | proton affinity (eV) |
| --- | --- | --- |
| N#CC[NH2+]CBr | N | 8.440 |
| [NH+]#CCNCBr | N | 8.006 |

**N#CCNCC(N)=O**

| ion formed | atom | proton affinity (eV) |
| --- | --- | --- |
| N#CC[NH2+]CC(N)=O | N | 9.179 |
| N#CCNCC(N)=[OH+] | O | 9.162 |
| [NH+]#CCNCC(N)=O | N | 8.295 |

**N#CCNCC=O**

| ion formed | atom | proton affinity (eV) |
| --- | --- | --- |
| N#CC[NH2+]CC=O | N | 8.864 |
| [NH+]#CCNCC=O | N | 8.355 |

**N#CCNCCN**

| ion formed | atom | proton affinity (eV) |
| --- | --- | --- |
| N#CCNCC[NH3+] | N | 9.715 |
| N#CC[NH2+]CCN | N | 9.471 |
| [NH+]#CCNCCN | N | 8.394 |

**N#CCNCCO**

| ion formed | atom | proton affinity (eV) |
| --- | --- | --- |
| N#CC[NH2+]CCO | N | 9.204 |
| [NH+]#CCNCCO | N | 8.298 |

**N#CCNCCc1ccccc1**

| ion formed | atom | proton affinity (eV) |
| --- | --- | --- |
| N#CC[NH2+]CCc1ccccc1 | N | 9.298 |
| [NH+]#CCNCCc1ccccc1 | N | 8.562 |